Enthalpies of isomers, computed (isolated molecules, 298.15 K):

C8H14N2O4S (±0.7 kcal/mol):

| isomer | enthalpy above the lowest of these (kcal/mol) |
| --- | --- |
| COC(=O)C[C@H](NC(C)=O)C(=O)NCS | 0.0 |
| CC(=O)N[C@H]1CCN(S(C)(=O)=O)C(=O)C1 | 15.4 |
| CS(=O)(=O)[C@H]1CN[C@@H]2N[C@H](C(=O)O)C[C@@H]21 | 26.1 |
| CC(=O)NN1CC[C@H](S(C)(=O)=O)CC1=O | 33.4 |
| NS(=O)(=O)[C@H]1[C@H]2COC[C@]23NC[C@]13CO | 83.6 |
| CS[C@]1([N+](=O)[O-])C[C@H](N)COC[C@@H]1C=O | 112.3 |

C17H13N3O3S (±1 kcal/mol):

| isomer | enthalpy above the lowest of these (kcal/mol) |
| --- | --- |
| COC(=O)c1cncc2cccc(C(=O)Cc3cc(S)ncn3)c12 | 0.0 |
| C=C(C(=O)OC)c1cnccc1Sc1ccnc2c(O)cncc12 | 14.4 |

C13H19N3O6S2 (±0.3 kcal/mol):

| isomer | enthalpy above the lowest of these (kcal/mol) |
| --- | --- |
| C#C[C@]1(O)Cc2noc(S(N)(=O)=O)c2[C@@H](S(=O)(=O)NC(C)(C)C)C1 | 0.0 |
| C#C[C@]1(O)Cc2noc(S(N)(=O)=O)c2[C@H](S(=O)(=O)NC(C)(C)C)C1 | 0.1 |